Reaction enthalpies from bond strengths, calculated (isolated molecules, 298.15 K, bond dissociation enthalpies in kJ/mol, ±2 kJ/mol)

CN(C)N1CCNCC1 + S → CN(C)N1CCN(S)CC1 + [H][H]; broken N-H in CN(C)N1CCNCC1 400, S-H in S 380; formed N-S in CN(C)N1CCN(S)CC1 266, H-H in [H][H] 435; ΔH 780 - 701 = 79 kJ/mol

CN1CCN(C)CC1 + CCl → CCN1CCN(C)CC1 + Cl; broken C-H in CN1CCN(C)CC1 389, C-Cl in CCl 350; formed C-C in CCN1CCN(C)CC1 342, H-Cl in Cl 431; ΔH 739 - 773 = -34 kJ/mol

CN1CCN(Cl)CC1 + F → FN1CCN(Cl)CC1 + C; broken N-C in CN1CCN(Cl)CC1 340, F-H in F 570; formed N-F in FN1CCN(Cl)CC1 298, C-H in C 438; ΔH 910 - 736 = 174 kJ/mol

FN1CCN(S)CC1 + C → CN1CCN(F)CC1 + S; broken N-S in FN1CCN(S)CC1 262, C-H in C 438; formed N-C in CN1CCN(F)CC1 334, S-H in S 380; ΔH 700 - 714 = -14 kJ/mol